## Acidities, calculated (isolated molecules, 298.15 K, from a machine-learned potential, ±0.02 eV)

### NC1C=CC=C1

{"ion_formed": "[NH-]C1C=CC=C1", "atom": "N", "deprotonation_enthalpy_ev": 16.959}

### C#CCC(C#C)N=O

{"ion_formed": "[C-]#CC(CC#C)N=O", "atom": "C", "deprotonation_enthalpy_ev": 15.820}
{"ion_formed": "[C-]#CCC(C#C)N=O", "atom": "C", "deprotonation_enthalpy_ev": 16.149}

### CCc1cnc(N)nc1

{"ion_formed": "CCc1cnc([NH-])nc1", "atom": "N", "deprotonation_enthalpy_ev": 15.740}

### CC(O)(O)C1CCC1

{"ion_formed": "CC([O-])(O)C1CCC1", "atom": "O", "deprotonation_enthalpy_ev": 15.688}

### C#CCCPC#C

{"ion_formed": "[C-]#CPCCC#C", "atom": "C", "deprotonation_enthalpy_ev": 15.848}
{"ion_formed": "[C-]#CCCPC#C", "atom": "C", "deprotonation_enthalpy_ev": 16.267}

### COc1onnc1O

{"ion_formed": "COc1onnc1[O-]", "atom": "O", "deprotonation_enthalpy_ev": 14.677}